Computed forces (±0.009 eV/Å), one bond to hydrogen stretched or pressed. Atoms in the order of the SMILES, hydrogens last

molecule                             bond     relaxed length (Å)  length (Å)  force on H, away from its neighbour (eV/Å)  energy above the relaxed shape (eV)
CC(=O)[C@@H](O)/C=C/C(=O)S(C)(=O)=O  C7–H20   1.082               1.189       -2.811                                      0.167
C[S@@](=O)[C@@H]1O[C@@H]1C(=O)O      C1–H12   1.088               1.414       -4.585                                      1.008
COOCC(=O)NCCN                        C1–H12   1.089               1.002       3.693                                       0.146
[SiH3]/C=C\c1cccc(C2CC2)c1           Si1–H14  1.475               1.298       4.912                                       0.381
OCC[C@@H]1C[C@H]1/C=C\F              O1–H10   0.960               1.248       -5.840                                      1.162
FCC[C@@H]1CO1                        C2–H8    1.090               1.003       3.704                                       0.148
C=CC[C@@H](O)C(=O)CCF                C3–H15   1.092               1.201       -2.627                                      0.160